Bond lengths and angles, calculated (isolated molecules, atoms numbered as in the SMILES, hydrogens last)

**CCCOC(=O)c1cccc([N+](=O)[O-])c1**

| bond | length (Å) |
| --- | --- |
| C1-C2 | 1.522 |
| C2-C3 | 1.509 |
| C3-O4 | 1.442 |
| O4-C5 | 1.336 |
| C5=O6 | 1.206 |
| C5-C7 | 1.491 |
| C7:C8 | 1.394 |
| C8:C9 | 1.389 |
| C9:C10 | 1.390 |
| C10:C11 | 1.386 |
| C11-N12 | 1.470 |
| N12=O13 | 1.222 |
| N12-O14 | 1.221 |
| C11:C15 | 1.384 |
| C15:C7 | 1.391 |
| C1-H16 | 1.088 |
| C1-H17 | 1.088 |
| C1-H18 | 1.090 |
| C2-H19 | 1.091 |
| C2-H20 | 1.091 |
| C3-H21 | 1.089 |
| C3-H22 | 1.090 |
| C8-H23 | 1.080 |
| C9-H24 | 1.080 |
| C10-H25 | 1.078 |
| C15-H26 | 1.077 |

| angle | value (degrees) |
| --- | --- |
| C1-C2-C3 | 112.9 |
| C2-C3-O4 | 107.5 |
| C3-O4-C5 | 115.1 |
| O4-C5-O6 | 124.1 |
| O4-C5-C7 | 112.2 |
| O6-C5-C7 | 123.7 |
| C5-C7-C8 | 118.0 |
| C5-C7-C15 | 121.6 |
| C8-C7-C15 | 120.3 |
| C7-C8-C9 | 120.3 |
| C8-C9-C10 | 120.2 |
| C9-C10-C11 | 118.4 |
| C10-C11-N12 | 118.7 |
| C10-C11-C15 | 122.7 |

**C#C[C@@H]1C[C@@H]2[C@@H](CCC[C@@]2(F)Cl)[C@@H](CN)N1**

| bond | length (Å) |
| --- | --- |
| C1#C2 | 1.207 |
| C2-C3 | 1.478 |
| C3-C4 | 1.530 |
| C4-C5 | 1.531 |
| C5-C6 | 1.540 |
| C6-C7 | 1.530 |
| C7-C8 | 1.527 |
| C8-C9 | 1.524 |
| C9-C10 | 1.512 |
| C10-F11 | 1.374 |
| C10-Cl12 | 1.798 |
| C6-C13 | 1.529 |
| C13-C14 | 1.518 |
| C14-N15 | 1.463 |
| C13-N16 | 1.457 |
| N16-C3 | 1.459 |
| C10-C5 | 1.521 |
| C1-H17 | 1.062 |
| C3-H18 | 1.091 |
| C4-H19 | 1.090 |
| C4-H20 | 1.088 |
| C5-H21 | 1.093 |
| C6-H22 | 1.094 |
| C7-H23 | 1.091 |
| C7-H24 | 1.091 |
| C8-H25 | 1.092 |
| C8-H26 | 1.090 |
| C9-H27 | 1.092 |
| C9-H28 | 1.089 |
| C13-H29 | 1.104 |
| C14-H30 | 1.096 |
| C14-H31 | 1.089 |
| N15-H32 | 1.010 |
| N15-H33 | 1.012 |
| N16-H34 | 1.014 |

| angle | value (degrees) |
| --- | --- |
| C1-C2-C3 | 178.7 |
| C2-C3-C4 | 111.1 |
| C2-C3-N16 | 113.6 |
| C4-C3-N16 | 108.6 |
| C3-C4-C5 | 110.5 |
| C4-C5-C6 | 111.4 |
| C4-C5-C10 | 111.0 |
| C6-C5-C10 | 110.9 |
| C5-C6-C7 | 111.7 |
| C5-C6-C13 | 108.1 |
| C7-C6-C13 | 113.8 |
| C6-C7-C8 | 111.5 |
| C7-C8-C9 | 111.6 |
| C8-C9-C10 | 111.4 |

**C#C[C@@H]1C[C@H]2[C@@H](CCC[C@@]2(F)Cl)[C@@H](CN)N1**

| bond | length (Å) |
| --- | --- |
| C1#C2 | 1.205 |
| C2-C3 | 1.463 |
| C3-C4 | 1.527 |
| C4-C5 | 1.524 |
| C5-C6 | 1.534 |
| C6-C7 | 1.526 |
| C7-C8 | 1.524 |
| C8-C9 | 1.524 |
| C9-C10 | 1.513 |
| C10-F11 | 1.376 |
| C10-Cl12 | 1.794 |
| C6-C13 | 1.532 |
| C13-C14 | 1.535 |
| C14-N15 | 1.462 |
| C13-N16 | 1.460 |
| N16-C3 | 1.461 |
| C10-C5 | 1.523 |
| C1-H17 | 1.061 |
| C3-H18 | 1.102 |
| C4-H19 | 1.089 |
| C4-H20 | 1.089 |
| C5-H21 | 1.097 |
| C6-H22 | 1.094 |
| C7-H23 | 1.092 |
| C7-H24 | 1.094 |
| C8-H25 | 1.091 |
| C8-H26 | 1.090 |
| C9-H27 | 1.093 |
| C9-H28 | 1.089 |
| C13-H29 | 1.092 |
| C14-H30 | 1.089 |
| C14-H31 | 1.096 |
| N15-H32 | 1.010 |
| N15-H33 | 1.012 |
| N16-H34 | 1.012 |

| angle | value (degrees) |
| --- | --- |
| C1-C2-C3 | 179.5 |
| C2-C3-C4 | 111.5 |
| C2-C3-N16 | 109.6 |
| C4-C3-N16 | 108.2 |
| C3-C4-C5 | 109.6 |
| C4-C5-C6 | 111.8 |
| C4-C5-C10 | 113.2 |
| C6-C5-C10 | 111.1 |
| C5-C6-C7 | 110.9 |
| C5-C6-C13 | 111.0 |
| C7-C6-C13 | 113.0 |
| C6-C7-C8 | 111.2 |
| C7-C8-C9 | 110.5 |
| C8-C9-C10 | 111.7 |

**CO[C@@H]1CCC[C@@H](Cc2ccccc2)O1**

| bond | length (Å) |
| --- | --- |
| C1-O2 | 1.418 |
| O2-C3 | 1.400 |
| C3-C4 | 1.516 |
| C4-C5 | 1.524 |
| C5-C6 | 1.525 |
| C6-C7 | 1.518 |
| C7-C8 | 1.520 |
| C8-C9 | 1.504 |
| C9:C10 | 1.394 |
| C10:C11 | 1.391 |
| C11:C12 | 1.390 |
| C12:C13 | 1.391 |
| C13:C14 | 1.390 |
| C7-O15 | 1.429 |
| O15-C3 | 1.410 |
| C14:C9 | 1.395 |
| C1-H16 | 1.086 |
| C1-H17 | 1.091 |
| C1-H18 | 1.094 |
| C3-H19 | 1.095 |
| C4-H20 | 1.091 |
| C4-H21 | 1.089 |
| C5-H22 | 1.090 |
| C5-H23 | 1.091 |
| C6-H24 | 1.092 |
| C6-H25 | 1.094 |
| C7-H26 | 1.097 |
| C8-H27 | 1.091 |
| C8-H28 | 1.092 |
| C10-H29 | 1.083 |
| C11-H30 | 1.081 |
| C12-H31 | 1.081 |
| C13-H32 | 1.081 |
| C14-H33 | 1.081 |

| angle | value (degrees) |
| --- | --- |
| C1-O2-C3 | 112.4 |
| O2-C3-C4 | 108.1 |
| O2-C3-O15 | 111.8 |
| C4-C3-O15 | 111.6 |
| C3-C4-C5 | 111.0 |
| C4-C5-C6 | 109.8 |
| C5-C6-C7 | 109.6 |
| C6-C7-C8 | 113.7 |
| C6-C7-O15 | 110.1 |
| C8-C7-O15 | 106.3 |
| C7-C8-C9 | 112.1 |
| C8-C9-C10 | 120.3 |
| C8-C9-C14 | 121.0 |
| C10-C9-C14 | 118.6 |

**CO[C@@H]1CCC[C@H](Cc2ccccc2)O1**

| bond | length (Å) |
| --- | --- |
| C1-O2 | 1.417 |
| O2-C3 | 1.383 |
| C3-C4 | 1.510 |
| C4-C5 | 1.525 |
| C5-C6 | 1.525 |
| C6-C7 | 1.520 |
| C7-C8 | 1.521 |
| C8-C9 | 1.503 |
| C9:C10 | 1.394 |
| C10:C11 | 1.392 |
| C11:C12 | 1.390 |
| C12:C13 | 1.391 |
| C13:C14 | 1.390 |
| C7-O15 | 1.423 |
| O15-C3 | 1.417 |
| C14:C9 | 1.396 |
| C1-H16 | 1.085 |
| C1-H17 | 1.094 |
| C1-H18 | 1.089 |
| C3-H19 | 1.105 |
| C4-H20 | 1.090 |
| C4-H21 | 1.091 |
| C5-H22 | 1.090 |
| C5-H23 | 1.094 |
| C6-H24 | 1.094 |
| C6-H25 | 1.091 |
| C7-H26 | 1.101 |
| C8-H27 | 1.091 |
| C8-H28 | 1.091 |
| C10-H29 | 1.083 |
| C11-H30 | 1.081 |
| C12-H31 | 1.081 |
| C13-H32 | 1.081 |
| C14-H33 | 1.083 |

| angle | value (degrees) |
| --- | --- |
| C1-O2-C3 | 112.9 |
| O2-C3-C4 | 109.3 |
| O2-C3-O15 | 108.4 |
| C4-C3-O15 | 110.9 |
| C3-C4-C5 | 109.6 |
| C4-C5-C6 | 110.4 |
| C5-C6-C7 | 110.1 |
| C6-C7-C8 | 113.8 |
| C6-C7-O15 | 110.1 |
| C8-C7-O15 | 106.3 |
| C7-C8-C9 | 112.6 |
| C8-C9-C10 | 121.4 |
| C8-C9-C14 | 120.2 |
| C10-C9-C14 | 118.5 |

**CC(C)/C(O)=C/C(=O)CF**

| bond | length (Å) |
| --- | --- |
| C1-C2 | 1.528 |
| C2-C3 | 1.528 |
| C2-C4 | 1.497 |
| C4-O5 | 1.323 |
| C4=C6 | 1.366 |
| C6-C7 | 1.431 |
| C7=O8 | 1.241 |
| C7-C9 | 1.511 |
| C9-F10 | 1.380 |
| C1-H11 | 1.089 |
| C1-H12 | 1.089 |
| C1-H13 | 1.089 |
| C2-H14 | 1.091 |
| C3-H15 | 1.089 |
| C3-H16 | 1.089 |
| C3-H17 | 1.088 |
| O5-H18 | 0.993 |
| C6-H19 | 1.076 |
| C9-H20 | 1.089 |
| C9-H21 | 1.089 |

| angle | value (degrees) |
| --- | --- |
| C1-C2-C3 | 111.0 |
| C1-C2-C4 | 110.2 |
| C3-C2-C4 | 110.2 |
| C2-C4-O5 | 114.2 |
| C2-C4-C6 | 123.7 |
| O5-C4-C6 | 122.2 |
| C4-C6-C7 | 119.8 |
| C6-C7-O8 | 123.7 |
| C6-C7-C9 | 120.1 |
| O8-C7-C9 | 116.3 |
| C7-C9-F10 | 112.3 |